Bonds broken and formed, computed (gas phase, 298.15 K, bond dissociation enthalpies in kcal/mol, from a machine-learned potential, ±0.6 kcal/mol)

C#CCOC(=O)C(N)OC(C)=O + O (water) -> C#CO (hydroxyacetylene) + COC(=O)C(N)OC(C)=O: ΔH 17.6 kcal/mol
  broken: C-C in C#CCOC(=O)C(N)OC(C)=O 121.4, O-H in O (water) 118.6
  formed: C-O in C#CO (hydroxyacetylene) 122.4, C-H in COC(=O)C(N)OC(C)=O 100.0

COC(=O)CC(=O)C(O)c1ccc(C)cc1 + ClCl (chlorine) -> Cl (hydrogen chloride) + Cc1ccc(C(O)C(=O)CC(=O)OCCl)cc1: ΔH -27.6 kcal/mol
  broken: H-C in COC(=O)CC(=O)C(O)c1ccc(C)cc1 99.8, Cl-Cl in ClCl (chlorine) 57.8
  formed: H-Cl in Cl (hydrogen chloride) 103.0, C-Cl in Cc1ccc(C(O)C(=O)CC(=O)OCCl)cc1 82.2

COC(=O)CCCCCNC(C)=O + OO (hydrogen peroxide) -> CC(=O)NCCCCCO + COC(=O)O: ΔH -61.1 kcal/mol
  broken: C-C in COC(=O)CCCCCNC(C)=O 96.9, O-O in OO (hydrogen peroxide) 50.1
  formed: C-O in CC(=O)NCCCCCO 96.2, C-O in COC(=O)O 111.9